Molecules relaxed and distorted: computed positions (Å); atoms in the order of the SMILES, hydrogens last

C=C(C)[C@@H]1C=C1F:

Relaxed:
Positions:
C1 -0.070 -1.052 1.239
C2 -0.231 0.064 0.525
C3 -1.300 1.072 0.825
C4 0.647 0.385 -0.639
C5 0.558 -0.456 -1.957
C6 1.590 -0.582 -1.206
F7 2.740 -1.182 -0.989
H8 -0.728 -1.289 2.064
H9 0.720 -1.755 1.014
H10 -1.953 1.209 -0.039
H11 -1.907 0.766 1.674
H12 -0.859 2.045 1.048
H13 0.852 1.449 -0.755
H14 -0.061 -0.673 -2.804

204.2 kJ/mol higher:
Positions:
C1 -0.079 -1.060 1.223
C2 -0.134 0.109 0.505
C3 -1.251 1.055 0.922
C4 0.698 0.408 -0.730
C5 0.566 -0.417 -1.809
C6 1.621 -0.526 -1.160
F7 2.793 -1.209 -0.965
H8 -0.711 -1.164 2.051
H9 0.542 -1.728 1.025
H10 -1.943 1.249 0.005
H11 -1.999 0.768 1.619
H12 -0.850 2.084 1.048
H13 0.768 1.437 -0.755
H14 0.044 -0.669 -2.837

C=COOC:

175.6 kJ/mol higher:
Positions:
C1 0.892 1.519 0.186
C2 0.530 0.501 1.001
O3 -0.352 -0.321 1.279
O4 -1.277 -0.243 -0.119
C5 -0.872 -1.342 -0.958
H6 1.738 2.027 0.473
H7 0.276 1.586 -0.740
H8 1.120 0.449 1.958
H9 0.193 -1.122 -1.235
H10 -1.051 -2.228 -0.446
H11 -1.273 -1.139 -1.812

Relaxed:
Positions:
C1 0.872 1.500 0.244
C2 0.577 0.582 1.157
O3 -0.438 -0.330 1.139
O4 -1.207 -0.183 -0.074
C5 -0.800 -1.253 -0.909
H6 1.722 2.138 0.423
H7 0.288 1.631 -0.651
H8 1.135 0.439 2.071
H9 0.259 -1.171 -1.156
H10 -1.006 -2.211 -0.435
H11 -1.403 -1.144 -1.806

C=C[C@@H](COC)C[C@H](C=C)OC:

170.3 kJ/mol higher:
Positions:
C1 2.304 -1.542 -0.345
C2 1.824 -0.242 -0.004
C3 0.687 0.062 0.893
C4 1.107 1.115 1.860
O5 1.349 2.318 1.215
C6 1.888 3.212 2.084
C7 -0.578 0.473 0.122
C8 -1.064 -0.634 -0.762
C9 -2.383 -0.086 -1.590
C10 -2.418 -0.006 -2.920
O11 -1.445 -1.706 0.011
C12 -1.773 -2.866 -0.704
H13 3.117 -1.682 -0.962
H14 1.988 -2.364 0.269
H15 2.206 0.526 -0.693
H16 0.476 -0.948 1.368
H17 2.029 0.704 2.351
H18 0.342 1.260 2.563
H19 1.991 4.114 1.517
H20 1.096 3.458 2.833
H21 2.730 2.947 2.665
H22 -0.326 1.369 -0.457
H23 -1.294 0.645 0.761
H24 -0.365 -0.912 -1.557
H25 -3.174 0.284 -0.890
H26 -1.657 -0.368 -3.445
H27 -3.309 0.381 -3.369
H28 -0.885 -3.178 -1.332
H29 -2.581 -2.754 -1.381
H30 -1.921 -3.641 -0.042

Relaxed:
Positions:
C1 2.340 -1.503 -0.299
C2 1.825 -0.288 -0.111
C3 0.704 0.011 0.839
C4 1.125 1.054 1.862
O5 1.403 2.270 1.198
C6 1.833 3.262 2.098
C7 -0.554 0.472 0.096
C8 -1.131 -0.599 -0.814
C9 -2.344 -0.101 -1.539
C10 -2.434 -0.010 -2.864
O11 -1.453 -1.710 0.015
C12 -1.732 -2.878 -0.727
H13 3.151 -1.671 -0.993
H14 1.960 -2.360 0.244
H15 2.218 0.557 -0.667
H16 0.460 -0.901 1.387
H17 2.016 0.713 2.403
H18 0.320 1.207 2.592
H19 2.005 4.169 1.526
H20 1.074 3.457 2.862
H21 2.762 2.968 2.596
H22 -0.329 1.358 -0.498
H23 -1.319 0.752 0.824
H24 -0.375 -0.907 -1.546
H25 -3.178 0.197 -0.911
H26 -1.612 -0.310 -3.500
H27 -3.322 0.374 -3.347
H28 -0.873 -3.165 -1.339
H29 -2.598 -2.747 -1.379
H30 -1.940 -3.667 -0.009

C=CCCN(C=O)CC(=O)O:

Relaxed:
Positions:
C1 -0.536 -2.046 1.235
C2 0.626 -1.858 0.611
C3 0.753 -1.385 -0.804
C4 1.393 0.002 -0.884
N5 0.570 1.036 -0.279
C6 0.866 1.577 0.913
O7 0.124 2.342 1.523
C8 -0.677 1.413 -0.929
C9 -1.903 0.735 -0.320
O10 -2.571 -0.058 -0.929
O11 -2.184 1.088 0.932
H12 -1.478 -1.879 0.729
H13 -0.571 -2.377 2.262
H14 1.554 -2.030 1.147
H15 1.383 -2.070 -1.378
H16 -0.227 -1.366 -1.281
H17 1.578 0.274 -1.924
H18 2.353 0.005 -0.367
H19 1.847 1.281 1.302
H20 -0.623 1.128 -1.974
H21 -0.792 2.494 -0.847
H22 -1.487 1.695 1.264

324.8 kJ/mol higher:
Positions:
C1 -0.555 -2.112 1.221
C2 0.611 -1.897 0.650
C3 0.815 -1.353 -0.897
C4 1.457 -0.097 -1.005
N5 0.583 1.072 -0.235
C6 0.938 1.673 0.832
O7 0.233 2.414 1.467
C8 -0.673 1.289 -0.852
C9 -1.952 0.830 -0.303
O10 -2.545 0.035 -0.874
O11 -2.226 1.115 1.137
H12 -1.673 -1.901 0.666
H13 -0.528 -2.394 2.261
H14 1.611 -2.031 1.114
H15 1.331 -2.098 -1.357
H16 -0.175 -1.318 -1.242
H17 1.638 0.330 -1.929
H18 2.337 -0.024 -0.489
H19 1.835 1.260 1.201
H20 -0.733 1.100 -2.018
H21 -0.787 2.482 -0.925
H22 -1.357 1.671 1.315

CP(C)(=O)/C=C\CCO:

Relaxed:
Positions:
C1 1.413 0.607 1.808
P2 0.099 -0.408 1.119
C3 0.128 -1.937 2.067
O4 -1.229 0.256 1.140
C5 0.719 -0.866 -0.497
C6 0.147 -0.594 -1.678
C7 -1.138 0.139 -1.910
C8 -0.940 1.658 -1.947
O9 -0.466 2.176 -0.725
H10 2.372 0.094 1.772
H11 1.466 1.524 1.224
H12 1.167 0.850 2.841
H13 -0.114 -1.713 3.105
H14 1.106 -2.415 2.016
H15 -0.625 -2.613 1.666
H16 1.678 -1.378 -0.494
H17 0.687 -0.900 -2.568
H18 -1.562 -0.172 -2.866
H19 -1.857 -0.090 -1.127
H20 -1.892 2.120 -2.223
H21 -0.206 1.928 -2.708
H22 -0.953 1.733 -0.012

246.1 kJ/mol higher:
Positions:
C1 1.463 0.633 1.876
P2 0.013 -0.474 1.163
C3 0.117 -1.957 2.066
O4 -1.293 0.294 1.099
C5 0.756 -0.848 -0.520
C6 0.185 -0.709 -1.716
C7 -1.075 0.080 -1.873
C8 -0.903 1.568 -1.996
O9 -0.399 2.180 -0.671
H10 2.346 0.187 1.840
H11 1.541 1.510 1.159
H12 1.235 0.814 2.824
H13 -0.160 -1.688 3.045
H14 0.949 -2.426 2.012
H15 -0.601 -2.526 1.739
H16 1.729 -1.442 -0.377
H17 0.682 -0.860 -2.587
H18 -1.582 -0.222 -2.836
H19 -1.969 -0.105 -1.090
H20 -1.851 2.119 -2.092
H21 -0.230 1.959 -2.730
H22 -0.906 1.719 -0.013

OC(O)(S)CCl:

Relaxed:
Positions:
O1 -1.266 0.540 -0.869
C2 -0.030 0.160 -0.356
O3 0.513 -0.928 -1.028
S4 0.985 1.671 -0.556
C5 -0.102 -0.210 1.116
Cl6 -1.296 -1.513 1.378
H7 -1.897 -0.141 -0.604
H8 0.527 -0.701 -1.963
H9 2.133 1.047 -0.273
H10 0.861 -0.571 1.462
H11 -0.426 0.647 1.694

24.6 kJ/mol higher:
Positions:
O1 -1.301 0.547 -0.883
C2 -0.037 0.146 -0.354
O3 0.535 -0.984 -1.025
S4 0.992 1.681 -0.551
C5 -0.071 -0.226 1.115
Cl6 -1.312 -1.493 1.363
H7 -1.926 -0.145 -0.617
H8 0.520 -0.686 -1.967
H9 2.127 1.058 -0.282
H10 0.834 -0.526 1.438
H11 -0.438 0.643 1.687